Proton affinities (computed, isolated molecules, 298.15 K, ±0.5 kcal/mol)

CS(=O)(=O)c1ccc(CN)nn1

ion formed,atom,proton affinity (kcal/mol)
CS(=O)(=O)c1ccc(CN)[nH+]n1,N,222.0
CS(=O)(=O)c1ccc(CN)n[nH+]1,N,217.1
CS(=O)(=O)c1ccc(C[NH3+])nn1,N,216.7
CS(=O)(=[OH+])c1ccc(CN)nn1,O,199.7

c1cc(C2CCCO2)ccn1

ion formed,atom,proton affinity (kcal/mol)
c1cc(C2CCCO2)cc[nH+]1,N,229.1
c1cc(C2CCC[OH+]2)ccn1,O,197.7

CCC(N)CS

ion formed,atom,proton affinity (kcal/mol)
CCC([NH3+])CS,N,222.0

CCCNC(=O)OCCC

ion formed,atom,proton affinity (kcal/mol)
CCCNC(=[OH+])OCCC,O,212.0
CCCNC(=O)[OH+]CCC,O,186.0

C=CCCC(=O)C=CC(C)(C)C

ion formed,atom,proton affinity (kcal/mol)
C=CCCC(=[OH+])C=CC(C)(C)C,O,210.1

CC(CS)[N+](=O)[O-]

ion formed,atom,proton affinity (kcal/mol)
CC(C[SH2+])[N+](=O)[O-],S,184.3